Calculated geometry and vibrations (isolated molecules, Å, at the energy minimum)

CCCOC(=O)NCC1CC1, C8H15NO2:

Frequencies (harmonic, cm-1): 32, 46, 70, 84, 88, 105, 223, 235, 255, 282, 322, 352, 366, 456, 486, 606, 692, 764, 782, 790, 807, 849, 876, 906, 914, 954, 968, 1029, 1047, 1055, 1069, 1083, 1135, 1147, 1173, 1196, 1204, 1209, 1229, 1260, 1298, 1324, 1343, 1347, 1375, 1418, 1428, 1438, 1476, 1483, 1495, 1504, 1510, 1518, 1521, 1561, 1782, 3037, 3050, 3057, 3071, 3092, 3112, 3113, 3123, 3132, 3145, 3149, 3155, 3232, 3246, 3657
Zero-point energy: 600.2 kJ/mol
Entropy at 298.15 K (vibrations below 60 cm^-1 counted as 60): 465.7 J/(mol K)
Rotational constants (GHz): 2.247, 0.496, 0.443

26
CCCOC(=O)NCC1CC1 C8H15NO2
C -2.806 -3.110 -0.363
C -1.490 -2.352 -0.255
C -1.185 -2.017 1.189
O 0.085 -1.364 1.330
C 0.070 -0.033 1.094
O -0.920 0.600 0.800
N 1.311 0.482 1.264
C 1.613 1.850 0.890
C 2.066 1.998 -0.537
C 1.029 2.032 -1.623
C 1.775 3.286 -1.252
H -3.630 -2.516 0.031
H -2.768 -4.044 0.199
H -3.035 -3.354 -1.398
H -0.672 -2.950 -0.660
H -1.539 -1.425 -0.826
H -1.096 -2.922 1.788
H -1.961 -1.380 1.610
H 2.056 -0.176 1.403
H 2.373 2.229 1.574
H 0.704 2.429 1.047
H 3.004 1.514 -0.777
H -0.002 1.948 -1.313
H 1.269 1.567 -2.566
H 2.514 3.662 -1.943
H 1.235 4.046 -0.706

CCCOC(=O)NCN, C5H12N2O2:

Frequencies (harmonic, cm-1): 52, 54, 81, 104, 110, 218, 235, 278, 334, 358, 380, 433, 483, 604, 694, 763, 795, 855, 871, 907, 914, 993, 1020, 1065, 1132, 1148, 1150, 1209, 1244, 1294, 1301, 1345, 1347, 1406, 1419, 1420, 1430, 1490, 1495, 1504, 1510, 1518, 1545, 1669, 1778, 3038, 3051, 3072, 3089, 3092, 3112, 3124, 3134, 3144, 3512, 3601, 3657
Zero-point energy: 482.0 kJ/mol
Entropy at 298.15 K (vibrations below 60 cm^-1 counted as 60): 427.7 J/(mol K)
Rotational constants (GHz): 5.067, 0.666, 0.640

21
CCCOC(=O)NCN C5H12N2O2
C -1.127 0.950 -3.301
C -1.260 0.584 -1.830
C -0.192 1.268 -1.005
O -0.322 0.958 0.391
C 0.236 -0.211 0.767
O 0.854 -0.951 0.033
N 0.010 -0.452 2.081
C 0.673 -1.574 2.730
N 2.104 -1.482 2.878
H -0.160 0.637 -3.694
H -1.217 2.026 -3.450
H -1.900 0.466 -3.895
H -1.163 -0.493 -1.698
H -2.241 0.877 -1.452
H 0.802 0.979 -1.343
H -0.291 2.351 -1.056
H -0.378 0.296 2.626
H 0.454 -2.464 2.148
H 0.217 -1.682 3.711
H 2.365 -0.653 3.394
H 2.536 -1.429 1.965

CCCOC(=O)NCc1ccccc1, C11H15NO2:

Frequencies (harmonic, cm-1): 12, 24, 45, 64, 87, 121, 163, 196, 229, 272, 300, 330, 394, 410, 443, 490, 504, 552, 610, 628, 698, 714, 767, 772, 797, 830, 865, 879, 886, 935, 939, 984, 993, 1010, 1018, 1037, 1050, 1082, 1108, 1124, 1169, 1174, 1193, 1200, 1239, 1251, 1286, 1302, 1324, 1339, 1367, 1386, 1392, 1414, 1427, 1484, 1490, 1492, 1494, 1508, 1515, 1533, 1553, 1634, 1655, 1780, 3040, 3044, 3072, 3074, 3093, 3116, 3125, 3133, 3136, 3167, 3180, 3188, 3197, 3206, 3639
Zero-point energy: 648.2 kJ/mol
Entropy at 298.15 K (vibrations below 60 cm^-1 counted as 60): 493.7 J/(mol K)
Rotational constants (GHz): 1.154, 0.379, 0.328

29
CCCOC(=O)NCc1ccccc1 C11H15NO2
C 0.195 3.213 1.281
C -1.219 2.948 0.785
C -1.329 2.982 -0.725
O -0.467 2.013 -1.343
C -0.950 0.754 -1.371
O -2.044 0.427 -0.966
N -0.044 -0.079 -1.945
C -0.213 -1.519 -1.855
C 0.378 -2.104 -0.598
C 1.602 -2.767 -0.630
C 2.167 -3.270 0.538
C 1.508 -3.112 1.751
C 0.282 -2.453 1.791
C -0.281 -1.952 0.624
H 0.886 2.458 0.909
H 0.552 4.187 0.945
H 0.236 3.197 2.369
H -1.577 1.981 1.139
H -1.903 3.703 1.178
H -2.352 2.801 -1.048
H -0.984 3.936 -1.119
H 0.884 0.290 -2.049
H -1.283 -1.710 -1.900
H 0.250 -1.970 -2.731
H 2.115 -2.894 -1.575
H 3.117 -3.783 0.500
H 1.943 -3.503 2.660
H -0.237 -2.334 2.732
H -1.234 -1.440 0.650

CCNC(=O)OC[N+](=O)[O-], C4H8N2O4:

Frequencies (harmonic, cm-1): 40, 49, 54, 91, 112, 202, 279, 329, 358, 366, 462, 485, 567, 588, 686, 720, 782, 796, 913, 916, 947, 1095, 1113, 1129, 1186, 1215, 1258, 1307, 1341, 1385, 1399, 1413, 1424, 1471, 1492, 1502, 1512, 1564, 1639, 1824, 3045, 3078, 3117, 3123, 3130, 3142, 3205, 3652
Zero-point energy: 367.9 kJ/mol
Entropy at 298.15 K (vibrations below 60 cm^-1 counted as 60): 428.7 J/(mol K)
Rotational constants (GHz): 2.916, 0.733, 0.667

18
CCNC(=O)OC[N+](=O)[O-] C4H8N2O4
C -0.047 2.306 -1.279
C -0.375 2.194 0.200
N -0.840 0.868 0.572
C 0.043 -0.127 0.757
O 1.243 -0.036 0.811
O -0.631 -1.321 0.929
C 0.190 -2.428 0.936
N 0.553 -2.839 -0.476
O 1.172 -3.886 -0.557
O 0.222 -2.120 -1.396
H 0.733 1.596 -1.545
H -0.926 2.099 -1.889
H 0.303 3.310 -1.514
H 0.507 2.402 0.801
H -1.149 2.903 0.487
H -1.786 0.597 0.374
H 1.140 -2.253 1.432
H -0.351 -3.266 1.357

CCOC(=O)NCBr, C4H8BrNO2:

Frequencies (harmonic, cm-1): 39, 66, 94, 115, 206, 265, 292, 355, 418, 533, 558, 599, 690, 790, 806, 873, 918, 1020, 1072, 1128, 1193, 1213, 1252, 1268, 1311, 1343, 1404, 1429, 1478, 1495, 1503, 1515, 1547, 1806, 3050, 3089, 3128, 3136, 3140, 3156, 3222, 3635
Zero-point energy: 335.8 kJ/mol
Entropy at 298.15 K (vibrations below 60 cm^-1 counted as 60): 408.0 J/(mol K)
Rotational constants (GHz): 3.060, 0.576, 0.533

16
CCOC(=O)NCBr C4H8BrNO2
C -0.730 -2.369 -0.078
C -0.457 -1.451 -1.246
O -0.665 -0.073 -0.880
C 0.366 0.506 -0.248
O 1.425 -0.015 -0.001
N 0.052 1.810 0.051
C 0.863 2.527 0.950
Br 0.420 2.185 2.851
H -1.745 -2.229 0.290
H -0.617 -3.405 -0.394
H -0.028 -2.175 0.729
H -1.156 -1.617 -2.061
H 0.561 -1.565 -1.610
H -0.919 2.058 -0.027
H 1.894 2.218 0.844
H 0.738 3.595 0.830

CCOC(=O)NCC(F)(F)F, C5H8F3NO2:

Frequencies (harmonic, cm-1): 30, 47, 66, 89, 109, 198, 243, 249, 312, 347, 379, 437, 467, 521, 536, 591, 671, 702, 789, 810, 849, 888, 936, 1026, 1074, 1128, 1191, 1202, 1211, 1218, 1262, 1316, 1339, 1343, 1403, 1427, 1436, 1475, 1495, 1502, 1515, 1569, 1797, 3050, 3087, 3088, 3127, 3136, 3155, 3157, 3660
Zero-point energy: 374.8 kJ/mol
Entropy at 298.15 K (vibrations below 60 cm^-1 counted as 60): 446.3 J/(mol K)
Rotational constants (GHz): 2.439, 0.516, 0.505

19
CCOC(=O)NCC(F)(F)F C5H8F3NO2
C 0.969 -2.332 1.539
C -0.412 -1.775 1.793
O -0.915 -1.090 0.631
C -0.483 0.175 0.490
O 0.236 0.760 1.265
N -1.004 0.715 -0.649
C -0.567 1.997 -1.114
C 0.460 1.880 -2.218
F -0.046 1.234 -3.280
F 0.846 3.090 -2.629
F 1.544 1.211 -1.831
H 0.956 -3.011 0.689
H 1.309 -2.883 2.415
H 1.673 -1.527 1.344
H -0.414 -1.086 2.634
H -1.136 -2.566 1.971
H -1.505 0.102 -1.265
H -0.111 2.527 -0.281
H -1.399 2.580 -1.503